Acidities, computed (isolated molecules, 298.15 K, from a machine-learned potential, ±0.5 kcal/mol)

CCc1nccc(CN)n1:

| ion formed | atom | deprotonation enthalpy (kcal/mol) |
| --- | --- | --- |
| CCc1nccc(C[NH-])n1 | N | 384.0 |

CC(C)CC(=O)Nc1ccccc1:

| ion formed | atom | deprotonation enthalpy (kcal/mol) |
| --- | --- | --- |
| CC(C)CC(=O)[N-]c1ccccc1 | N | 347.5 |
| CC(C)[CH-]C(=O)Nc1ccccc1 | C | 365.9 |

C=C(C)CC(CO)C1CCC1:

| ion formed | atom | deprotonation enthalpy (kcal/mol) |
| --- | --- | --- |
| C=C(C)CC(C[O-])C1CCC1 | O | 373.2 |

OCC1=CC(c2ccc(Cl)cc2)C1:

| ion formed | atom | deprotonation enthalpy (kcal/mol) |
| --- | --- | --- |
| [O-]CC1=CC(c2ccc(Cl)cc2)C1 | O | 367.2 |

CSc1nc(Br)c[nH]1:

| ion formed | atom | deprotonation enthalpy (kcal/mol) |
| --- | --- | --- |
| CSc1nc(Br)c[n-]1 | N | 335.3 |

C=Cc1ccc(CN)[nH]1:

| ion formed | atom | deprotonation enthalpy (kcal/mol) |
| --- | --- | --- |
| C=Cc1ccc(CN)[n-]1 | N | 350.6 |

C=CCNC(=O)c1cccc(C#N)c1:

| ion formed | atom | deprotonation enthalpy (kcal/mol) |
| --- | --- | --- |
| C=CC[N-]C(=O)c1cccc(C#N)c1 | N | 341.6 |

CC(=O)OCC#N:

| ion formed | atom | deprotonation enthalpy (kcal/mol) |
| --- | --- | --- |
| [CH2-]C(=O)OCC#N | C | 359.1 |
| CC(=O)O[CH-]C#N | C | 363.9 |